Computed electron affinities of radicals (gas phase, 298.15 K, from a machine-learned potential, ±1.9 kJ/mol)

radical: anion; electron affinity (kJ/mol)
[NH]Nc1nnc(Br)o1: [NH-]Nc1nnc(Br)o1; 119
N[N]c1nnc(Br)o1: N[N-]c1nnc(Br)o1; 195